# Bonds broken and formed, computed (isolated molecules, 298.15 K, bond dissociation enthalpies in kJ/mol, from a machine-learned potential, ±2 kJ/mol)

CC1CCC(P(C)C)C1 + ClCl -> Cl + CP(C)C1CCC(C)(Cl)C1
Broken: H-C in CC1CCC(P(C)C)C1 397.4, Cl-Cl in ClCl 242.0
Formed: H-Cl in Cl 431.1, C-Cl in CP(C)C1CCC(C)(Cl)C1 352.7
ΔH = 639.4 - 783.8 = -144.4 kJ/mol

COCC1OC1SC + N -> CON + CSC1OC1C
Broken: O-C in COCC1OC1SC 344.8, N-H in N 448.6
Formed: O-N in CON 231.3, C-H in CSC1OC1C 417.4
ΔH = 793.4 - 648.7 = 144.7 kJ/mol